Computed conformers of C/N=C/C=C/COC (isolated molecules, atoms numbered as in the SMILES, hydrogens last, ±0.1 kcal/mol):

| conformer | shape | energy above the lowest (kcal/mol) |
| --- | --- | --- |
| 1 | N2-C3-C4-C5 180°; C4-C5-C6-O7 -124°; C5-C6-O7-C8 71° | 0.00 |
| 2 | N2-C3-C4-C5 179°; C4-C5-C6-O7 -130°; C5-C6-O7-C8 -178° | 0.23 |
| 3 | N2-C3-C4-C5 179°; C4-C5-C6-O7 -123°; C5-C6-O7-C8 -79° | 1.56 |
| 4 | N2-C3-C4-C5 -180°; C4-C5-C6-O7 1°; C5-C6-O7-C8 180° | 1.93 |